## Deprotonation enthalpies of CC(C)(C)N1CCC(C(N)=O)C1, computed (isolated molecules, 298.15 K, ±2 kJ/mol)

ion formed: atom; deprotonation enthalpy (kJ/mol)
- CC(C)(C)N1CCC(C([NH-])=O)C1: N; 1501.7
- CC(C)(C)N1CC[C-](C(N)=O)C1: C; 1569.5